**Geometry (computed, isolated molecules, Å, at the energy minimum)**

26
C7H17NO
H 0.641 -0.197 0.726
H -1.657 -2.179 -2.880
C 1.816 2.611 3.079
H 0.244 -3.477 -3.512
H 0.452 -2.304 -0.681
H -0.360 3.268 1.840
H -1.323 2.018 -0.009
C -0.894 -0.628 -0.718
C 0.033 0.344 -0.001
C 0.208 2.438 1.402
H -1.778 -3.146 -1.429
O 0.915 1.757 2.416
C -1.066 -2.723 -2.141
H 1.293 3.446 3.557
H 0.919 2.866 0.681
H 0.728 0.781 -0.725
N -0.409 -3.833 -2.825
H -1.399 1.042 1.450
H 0.567 -1.329 -2.134
H -1.497 -0.084 -1.451
C -0.715 1.462 0.709
H 0.140 -4.369 -2.166
H 2.558 3.018 2.384
C -0.143 -1.752 -1.416
H -1.597 -1.055 0.003
H 2.324 2.025 3.840
SMILES: COCCCCCCN

21
C9H9FO2
C -1.485 1.093 -0.224
C 2.101 -0.150 -1.900
H -1.115 0.962 -1.225
H -3.186 2.560 -0.400
O -1.679 0.921 1.993
C 0.429 -0.916 2.310
H -0.090 -0.593 3.199
C -2.558 1.933 0.206
H 1.503 -1.723 0.131
F 2.849 -1.451 -3.651
C -2.626 1.789 1.552
C 0.089 -0.454 1.100
C 2.161 -1.339 -2.495
H 1.233 -1.629 2.419
C 0.784 -0.943 -0.131
O 1.461 0.147 -0.745
H 2.596 0.707 -2.332
C -0.986 0.499 0.896
H -3.261 2.212 2.308
H 0.060 -1.358 -0.842
H 1.721 -2.266 -2.170
SMILES: C=C(CO/C=C/F)c1ccco1

21
C9H9FO2
H 0.785 -2.896 -2.913
C 0.311 -2.088 -2.389
C -0.609 0.613 2.173
O 1.137 -1.278 -1.678
C -0.977 -1.682 -2.274
C 1.005 0.668 -0.263
H 0.429 0.641 2.476
H -1.835 -2.145 -2.728
H -1.226 -0.577 3.818
C 0.352 -0.327 -1.092
H 2.963 -0.115 -0.420
O -0.968 1.280 1.049
C 0.134 1.764 0.283
H 0.739 2.441 0.890
C -0.954 -0.533 -1.425
H -0.323 2.331 -0.526
H -1.789 0.048 -1.077
C 2.320 0.647 -0.005
H 2.768 1.407 0.619
F -2.780 -0.141 2.572
C -1.484 -0.061 2.910
SMILES: C=C(CO/C=C\F)c1ccco1